Conformers of C#C/C=C/C=C\C=C\C1CC1 (computed, gas phase, atoms numbered as in the SMILES, hydrogens last, ±0.4 kJ/mol)

| conformer | shape | energy above the lowest (kJ/mol) |
| --- | --- | --- |
| 1 | C3-C4-C5-C6 179°; C5-C6-C7-C8 180°; C7-C8-C9-C10 -88° | 0.0 |
| 2 | C3-C4-C5-C6 -175°; C5-C6-C7-C8 41°; C7-C8-C9-C10 91° | 12.8 |
| 3 | C3-C4-C5-C6 174°; C5-C6-C7-C8 -42°; C7-C8-C9-C10 89° | 14.3 |
| 4 | C3-C4-C5-C6 174°; C5-C6-C7-C8 -39°; C7-C8-C9-C10 21° | 15.3 |
| 5 | C3-C4-C5-C6 39°; C5-C6-C7-C8 -175°; C7-C8-C9-C10 -38° | 15.4 |